## Electron affinities of radicals, calculated (isolated molecules, 298.15 K, machine-learned potential, ±0.02 eV)

radical	anion	electron affinity (eV)
CC(C)(C)C=C=C[O]	CC(C)(C)C=C=C[O-]	1.931